Computed reaction enthalpies from bond strengths (gas phase, 298.15 K, bond dissociation enthalpies in kcal/mol, ±0.5 kcal/mol)

Nc1ccnc(NO)n1 + hydrogen sulfide (S) → ONS + Nc1ccncn1
Broken: N-C in Nc1ccnc(NO)n1 88.7, S-H in hydrogen sulfide (S) 90.9
Formed: N-S in ONS 49.5, C-H in Nc1ccncn1 108.3
ΔH = 179.6 - 157.8 = 21.8 kcal/mol